Proton affinities, calculated (isolated molecules, 298.15 K, from a machine-learned potential, ±0.02 eV)

OCC1C=CCC=C1

ion formed: atom, proton affinity (eV)
[OH2+]CC1C=CCC=C1: O, 8.513

CC(=O)ON=CB(O)O

CC(=O)O[NH+]=CB(O)O: N, 9.067
CC(=[OH+])ON=CB(O)O: O, 8.839

CCCC=NCN(C)C

CCCC=NC[NH+](C)C: N, 10.069
CCCC=[NH+]CN(C)C: N, 9.925